Conformers, computed (isolated molecules, atoms numbered as in the SMILES, hydrogens last, ±0.1 kcal/mol):

**Nc1ccc(/C(O)=C\C(=O)CCF)cc1**

conformer: shape | ΔE (kcal/mol)
1: H16-N1-C2-C3 -159°; C4-C5-C6-O7 -132°; C5-C6-O7-H20 12°; C6-C8-C9-O10 -7°; C8-C9-C11-C12 178° | 0.00
2: H16-N1-C2-C3 158°; C4-C5-C6-O7 39°; C5-C6-O7-H20 -174°; C6-C8-C9-O10 -155°; C8-C9-C11-C12 -151° | 0.18
3: H16-N1-C2-C3 -26°; C4-C5-C6-O7 -45°; C5-C6-O7-H20 -12°; C6-C8-C9-O10 0°; C8-C9-C11-C12 -155° | 0.29
4: H16-N1-C2-C3 24°; C4-C5-C6-O7 44°; C5-C6-O7-H20 -173°; C6-C8-C9-O10 -159°; C8-C9-C11-C12 129° | 0.71
5: H16-N1-C2-C3 -159°; C4-C5-C6-O7 -132°; C5-C6-O7-H20 15°; C6-C8-C9-O10 -148°; C8-C9-C11-C12 -145° | 1.12

**Nc1ccc(/C(O)=C/C(=O)C[SiH3])cc1**

1: H15-N1-C2-C3 -24°; C4-C5-C6-O7 12°; C5-C6-O7-H19 -180°; C6-C8-C9-O10 0°; C8-C9-C11-Si12 -86°; hydrogen bond O7-H···O10 1.60 Å | 0.00
2: H15-N1-C2-C3 -158°; C4-C5-C6-O7 10°; C5-C6-O7-H19 -180°; C6-C8-C9-O10 -1°; C8-C9-C11-Si12 -84°; hydrogen bond O7-H···O10 1.60 Å | 0.00
3: H15-N1-C2-C3 158°; C4-C5-C6-O7 1°; C5-C6-O7-H19 -180°; C6-C8-C9-O10 0°; C8-C9-C11-Si12 -86°; hydrogen bond O7-H···O10 1.60 Å | 0.03
4: H15-N1-C2-C3 -158°; C4-C5-C6-O7 -10°; C5-C6-O7-H19 179°; C6-C8-C9-O10 0°; C8-C9-C11-Si12 -83°; hydrogen bond O7-H···O10 1.60 Å | 0.04

**Nc1ccc(CC(=O)/C=C(/O)B(O)O)cc1**

1: H17-N1-C2-C3 -26°; C4-C5-C6-C7 -110°; C5-C6-C7-O8 -107°; C6-C7-C9-C10 -178°; C9-C10-O11-H24 -179°; hydrogen bond O11-H···O14 2.02 Å; hydrogen bond O13-H···O8 1.63 Å | 0.00
2: H17-N1-C2-C3 -26°; C4-C5-C6-C7 -112°; C5-C6-C7-O8 -115°; C6-C7-C9-C10 -168°; C9-C10-O11-H24 164°; hydrogen bond O13-H···O8 1.69 Å | 9.24
3: H17-N1-C2-C3 -26°; C4-C5-C6-C7 67°; C5-C6-C7-O8 -117°; C6-C7-C9-C10 -170°; C9-C10-O11-H24 163°; hydrogen bond O13-H···O8 1.68 Å | 9.26

**Nc1ccc(CC(=O)/C=C(/O)Br)cc1**

1: H15-N1-C2-C3 -27°; C4-C5-C6-C7 -116°; C5-C6-C7-O8 -112°; C6-C7-C9-C10 177°; C9-C10-O11-H22 180° | 0.00
2: H15-N1-C2-C3 157°; C4-C5-C6-C7 66°; C5-C6-C7-O8 -10°; C6-C7-C9-C10 180°; C9-C10-O11-H22 179° | 1.48
3: H15-N1-C2-C3 -157°; C4-C5-C6-C7 -87°; C5-C6-C7-O8 0°; C6-C7-C9-C10 -180°; C9-C10-O11-H22 -180° | 1.52
4: H15-N1-C2-C3 156°; C4-C5-C6-C7 -37°; C5-C6-C7-O8 104°; C6-C7-C9-C10 -11°; C9-C10-O11-H22 178° | 2.42

**Nc1ccc(CC(=O)/C=C(/O)C(F)F)cc1**

1: H17-N1-C2-C3 26°; C4-C5-C6-C7 -120°; C5-C6-C7-O8 -112°; C6-C7-C9-C10 174°; C9-C10-O11-H24 172° | 0.00
2: H17-N1-C2-C3 -157°; C4-C5-C6-C7 -117°; C5-C6-C7-O8 -114°; C6-C7-C9-C10 174°; C9-C10-O11-H24 172° | 0.04
3: H17-N1-C2-C3 156°; C4-C5-C6-C7 -109°; C5-C6-C7-O8 -113°; C6-C7-C9-C10 -174°; C9-C10-O11-H24 -172° | 0.10
4: H17-N1-C2-C3 156°; C4-C5-C6-C7 64°; C5-C6-C7-O8 -110°; C6-C7-C9-C10 -175°; C9-C10-O11-H24 -171° | 0.10

**Nc1ccc(CC(=O)/C=C(\O)C(F)F)cc1**

1: H17-N1-C2-C3 -27°; C4-C5-C6-C7 -109°; C5-C6-C7-O8 -108°; C6-C7-C9-C10 -179°; C9-C10-O11-H24 -1°; hydrogen bond O11-H···O8 1.67 Å | 0.00
2: H17-N1-C2-C3 -157°; C4-C5-C6-C7 -113°; C5-C6-C7-O8 -119°; C6-C7-C9-C10 179°; C9-C10-O11-H24 -1°; hydrogen bond O11-H···O8 1.67 Å | 0.03
3: H17-N1-C2-C3 26°; C4-C5-C6-C7 -113°; C5-C6-C7-O8 -124°; C6-C7-C9-C10 180°; C9-C10-O11-H24 1°; hydrogen bond O11-H···O8 1.67 Å | 0.03
4: H17-N1-C2-C3 -26°; C4-C5-C6-C7 -113°; C5-C6-C7-O8 -119°; C6-C7-C9-C10 180°; C9-C10-O11-H24 1°; hydrogen bond O11-H···O8 1.67 Å | 0.12
5: H17-N1-C2-C3 -157°; C4-C5-C6-C7 -116°; C5-C6-C7-O8 -124°; C6-C7-C9-C10 178°; C9-C10-O11-H24 0°; hydrogen bond O11-H···O8 1.69 Å | 1.17